Computed bond lengths and angles (gas phase, atoms numbered as in the SMILES, hydrogens last)

O=C1[C@@H](C2CC2)CC[C@@H]1[C@H]1CO1

{"bond": "O1=C2", "length_angstrom": 1.207}
{"bond": "C2-C3", "length_angstrom": 1.522}
{"bond": "C3-C4", "length_angstrom": 1.497}
{"bond": "C4-C5", "length_angstrom": 1.504}
{"bond": "C5-C6", "length_angstrom": 1.504}
{"bond": "C3-C7", "length_angstrom": 1.529}
{"bond": "C7-C8", "length_angstrom": 1.531}
{"bond": "C8-C9", "length_angstrom": 1.536}
{"bond": "C9-C10", "length_angstrom": 1.503}
{"bond": "C10-C11", "length_angstrom": 1.460}
{"bond": "C11-O12", "length_angstrom": 1.438}
{"bond": "C9-C2", "length_angstrom": 1.533}
{"bond": "O12-C10", "length_angstrom": 1.430}
{"bond": "C6-C4", "length_angstrom": 1.498}

{"angle": "O1-C2-C3", "value_degrees": 125.9}
{"angle": "O1-C2-C9", "value_degrees": 125.0}
{"angle": "C3-C2-C9", "value_degrees": 109.0}
{"angle": "C2-C3-C4", "value_degrees": 114.2}
{"angle": "C2-C3-C7", "value_degrees": 102.3}
{"angle": "C4-C3-C7", "value_degrees": 116.6}
{"angle": "C3-C4-C5", "value_degrees": 119.0}
{"angle": "C3-C4-C6", "value_degrees": 119.7}
{"angle": "C5-C4-C6", "value_degrees": 60.2}
{"angle": "C4-C5-C6", "value_degrees": 59.7}
{"angle": "C5-C6-C4", "value_degrees": 60.1}
{"angle": "C3-C7-C8", "value_degrees": 103.6}
{"angle": "C7-C8-C9", "value_degrees": 104.6}
{"angle": "C8-C9-C10", "value_degrees": 112.6}

O=C1[C@H](C2CC2)CC[C@@H]1[C@H]1CO1

{"bond": "O1=C2", "length_angstrom": 1.207}
{"bond": "C2-C3", "length_angstrom": 1.524}
{"bond": "C3-C4", "length_angstrom": 1.507}
{"bond": "C4-C5", "length_angstrom": 1.500}
{"bond": "C5-C6", "length_angstrom": 1.505}
{"bond": "C3-C7", "length_angstrom": 1.529}
{"bond": "C7-C8", "length_angstrom": 1.535}
{"bond": "C8-C9", "length_angstrom": 1.534}
{"bond": "C9-C10", "length_angstrom": 1.508}
{"bond": "C10-C11", "length_angstrom": 1.460}
{"bond": "C11-O12", "length_angstrom": 1.437}
{"bond": "C9-C2", "length_angstrom": 1.531}
{"bond": "O12-C10", "length_angstrom": 1.433}
{"bond": "C6-C4", "length_angstrom": 1.502}

{"angle": "O1-C2-C3", "value_degrees": 125.5}
{"angle": "O1-C2-C9", "value_degrees": 125.0}
{"angle": "C3-C2-C9", "value_degrees": 109.5}
{"angle": "C2-C3-C4", "value_degrees": 112.2}
{"angle": "C2-C3-C7", "value_degrees": 103.7}
{"angle": "C4-C3-C7", "value_degrees": 118.7}
{"angle": "C3-C4-C5", "value_degrees": 121.0}
{"angle": "C3-C4-C6", "value_degrees": 121.1}
{"angle": "C5-C4-C6", "value_degrees": 60.2}
{"angle": "C4-C5-C6", "value_degrees": 60.0}
{"angle": "C5-C6-C4", "value_degrees": 59.8}
{"angle": "C3-C7-C8", "value_degrees": 103.5}
{"angle": "C7-C8-C9", "value_degrees": 104.4}
{"angle": "C8-C9-C10", "value_degrees": 111.5}

O=C1[C@@H](C2CC2)CC[C@@H]1[N+](=O)[O-]

{"bond": "O1=C2", "length_angstrom": 1.199}
{"bond": "C2-C3", "length_angstrom": 1.522}
{"bond": "C3-C4", "length_angstrom": 1.498}
{"bond": "C4-C5", "length_angstrom": 1.499}
{"bond": "C5-C6", "length_angstrom": 1.503}
{"bond": "C3-C7", "length_angstrom": 1.529}
{"bond": "C7-C8", "length_angstrom": 1.534}
{"bond": "C8-C9", "length_angstrom": 1.521}
{"bond": "C9-N10", "length_angstrom": 1.488}
{"bond": "N10=O11", "length_angstrom": 1.219}
{"bond": "N10-O12", "length_angstrom": 1.223}
{"bond": "C9-C2", "length_angstrom": 1.546}
{"bond": "C6-C4", "length_angstrom": 1.504}

{"angle": "O1-C2-C3", "value_degrees": 127.8}
{"angle": "O1-C2-C9", "value_degrees": 124.1}
{"angle": "C3-C2-C9", "value_degrees": 108.1}
{"angle": "C2-C3-C4", "value_degrees": 114.0}
{"angle": "C2-C3-C7", "value_degrees": 103.2}
{"angle": "C4-C3-C7", "value_degrees": 116.7}
{"angle": "C3-C4-C5", "value_degrees": 119.4}
{"angle": "C3-C4-C6", "value_degrees": 118.9}
{"angle": "C5-C4-C6", "value_degrees": 60.1}
{"angle": "C4-C5-C6", "value_degrees": 60.1}
{"angle": "C5-C6-C4", "value_degrees": 59.8}
{"angle": "C3-C7-C8", "value_degrees": 104.1}
{"angle": "C7-C8-C9", "value_degrees": 103.1}
{"angle": "C8-C9-N10", "value_degrees": 113.9}

O=C1[C@@H]([C@@H]2CO2)CC[C@@H]1[N+](=O)[O-]

{"bond": "O1=C2", "length_angstrom": 1.199}
{"bond": "C2-C3", "length_angstrom": 1.527}
{"bond": "C3-C4", "length_angstrom": 1.504}
{"bond": "C4-C5", "length_angstrom": 1.459}
{"bond": "C5-O6", "length_angstrom": 1.432}
{"bond": "C3-C7", "length_angstrom": 1.528}
{"bond": "C7-C8", "length_angstrom": 1.535}
{"bond": "C8-C9", "length_angstrom": 1.519}
{"bond": "C9-N10", "length_angstrom": 1.487}
{"bond": "N10=O11", "length_angstrom": 1.219}
{"bond": "N10-O12", "length_angstrom": 1.222}
{"bond": "C9-C2", "length_angstrom": 1.537}
{"bond": "O6-C4", "length_angstrom": 1.428}

{"angle": "O1-C2-C3", "value_degrees": 126.6}
{"angle": "O1-C2-C9", "value_degrees": 125.3}
{"angle": "C3-C2-C9", "value_degrees": 108.0}
{"angle": "C2-C3-C4", "value_degrees": 110.4}
{"angle": "C2-C3-C7", "value_degrees": 104.4}
{"angle": "C4-C3-C7", "value_degrees": 116.9}
{"angle": "C3-C4-C5", "value_degrees": 122.2}
{"angle": "C3-C4-O6", "value_degrees": 115.7}
{"angle": "C5-C4-O6", "value_degrees": 59.5}
{"angle": "C4-C5-O6", "value_degrees": 59.2}
{"angle": "C5-O6-C4", "value_degrees": 61.4}
{"angle": "C3-C7-C8", "value_degrees": 104.5}
{"angle": "C7-C8-C9", "value_degrees": 102.9}
{"angle": "C8-C9-N10", "value_degrees": 114.3}